# Computed conformers (gas phase, atoms numbered as in the SMILES, hydrogens last, ±0.4 kJ/mol)

## O=CCN(C=O)CB(O)O

conformer: shape, ΔE (kJ/mol)
- 1: O1-C2-C3-N4 44°; C2-C3-N4-C5 60°; C3-N4-C5-O6 -3°; C3-N4-C7-B8 66°; N4-C7-B8-O9 -172°; hydrogen bond O10-H···O1 1.82 Å, 0.0
- 2: O1-C2-C3-N4 152°; C2-C3-N4-C5 111°; C3-N4-C5-O6 -177°; C3-N4-C7-B8 132°; N4-C7-B8-O9 -52°, 17.7
- 3: O1-C2-C3-N4 -134°; C2-C3-N4-C5 -108°; C3-N4-C5-O6 9°; C3-N4-C7-B8 -80°; N4-C7-B8-O9 157°, 24.9
- 4: O1-C2-C3-N4 3°; C2-C3-N4-C5 113°; C3-N4-C5-O6 3°; C3-N4-C7-B8 90°; N4-C7-B8-O9 48°, 28.1

## N#C[C@@H]1CCCSCS[C@]1(S)C#Cc1cccnc1

- 1: S9-C10-S11-H29 177°, 0.0
- 2: S9-C10-S11-H29 -63°, 2.2
- 3: S9-C10-S11-H29 -58°, 4.4
- 4: S9-C10-S11-H29 -60°, 5.0
- 5: S9-C10-S11-H29 60°, 7.0